A relaxed molecule, calculated positions (Å). Atoms in the order of the SMILES, hydrogens last

**CC#C[C@H]1C(=O)N[C@H]1CC#N**

Bonds of each atom but hydrogen, with their lengths:
C1: C2 1.459, H12 1.087, H13 1.088, H14 1.088
C2: C1 1.459, C3 1.207
C3: C2 1.207, C4 1.447
C4: C3 1.447, C5 1.557, C8 1.562, H15 1.089
C5: C4 1.557, O6 1.196, N7 1.369
O6: C5 1.196
N7: C5 1.369, C8 1.457, H16 1.006
C8: C4 1.562, N7 1.457, C9 1.521, H17 1.090
C9: C8 1.521, C10 1.462, H18 1.090, H19 1.089
C10: C9 1.462, N11 1.157
N11: C10 1.157

19
CC#C[C@H]1C(=O)N[C@H]1CC#N
C -2.171 1.309 -2.460
C -1.166 1.204 -1.407
C -0.342 1.133 -0.528
C 0.631 1.026 0.538
C 0.079 0.890 1.987
O -0.592 1.566 2.711
N 0.695 -0.324 2.134
C 1.280 -0.370 0.800
C 0.774 -1.512 -0.068
C 1.189 -2.796 0.494
N 1.532 -3.785 0.986
H -1.846 2.000 -3.234
H -2.349 0.339 -2.920
H -3.112 1.669 -2.050
H 1.373 1.821 0.485
H 0.800 -0.927 2.933
H 2.370 -0.348 0.804
H 1.169 -1.418 -1.080
H -0.313 -1.479 -0.127